Calculated conformers (gas phase, atoms numbered as in the SMILES, hydrogens last, ±0.4 kJ/mol)

C=CCS/C=C/P(C)C

{"conformer": "1", "shape": "C1-C2-C3-S4 116°; C2-C3-S4-C5 -65°; C3-S4-C5-C6 -167°; C5-C6-P7-C8 -133°", "delta_e_kj_per_mol": 0.00}
{"conformer": "2", "shape": "C1-C2-C3-S4 117°; C2-C3-S4-C5 -65°; C3-S4-C5-C6 168°; C5-C6-P7-C8 129°", "delta_e_kj_per_mol": 0.55}
{"conformer": "3", "shape": "C1-C2-C3-S4 -2°; C2-C3-S4-C5 -71°; C3-S4-C5-C6 175°; C5-C6-P7-C8 132°", "delta_e_kj_per_mol": 4.41}
{"conformer": "4", "shape": "C1-C2-C3-S4 119°; C2-C3-S4-C5 74°; C3-S4-C5-C6 -160°; C5-C6-P7-C8 124°", "delta_e_kj_per_mol": 4.87}
{"conformer": "5", "shape": "C1-C2-C3-S4 -115°; C2-C3-S4-C5 -164°; C3-S4-C5-C6 -163°; C5-C6-P7-C8 126°", "delta_e_kj_per_mol": 6.05}

C=CCS/C=C\P(C)C

{"conformer": "1", "shape": "C1-C2-C3-S4 -117°; C2-C3-S4-C5 66°; C3-S4-C5-C6 161°; C5-C6-P7-C8 -176°", "delta_e_kj_per_mol": 0.00}
{"conformer": "2", "shape": "C1-C2-C3-S4 117°; C2-C3-S4-C5 -65°; C3-S4-C5-C6 176°; C5-C6-P7-C8 -180°", "delta_e_kj_per_mol": 0.79}
{"conformer": "3", "shape": "C1-C2-C3-S4 4°; C2-C3-S4-C5 71°; C3-S4-C5-C6 -145°; C5-C6-P7-C8 -77°", "delta_e_kj_per_mol": 2.90}
{"conformer": "4", "shape": "C1-C2-C3-S4 2°; C2-C3-S4-C5 71°; C3-S4-C5-C6 177°; C5-C6-P7-C8 -176°", "delta_e_kj_per_mol": 4.79}
{"conformer": "5", "shape": "C1-C2-C3-S4 -120°; C2-C3-S4-C5 -73°; C3-S4-C5-C6 157°; C5-C6-P7-C8 76°", "delta_e_kj_per_mol": 4.87}

C=CCS/C=C/S

{"conformer": "1", "shape": "C1-C2-C3-S4 -114°; C2-C3-S4-C5 63°; C3-S4-C5-C6 132°; C5-C6-S7-H15 -2°", "delta_e_kj_per_mol": 0.00}
{"conformer": "2", "shape": "C1-C2-C3-S4 116°; C2-C3-S4-C5 -64°; C3-S4-C5-C6 -158°; C5-C6-S7-H15 133°", "delta_e_kj_per_mol": 2.94}
{"conformer": "3", "shape": "C1-C2-C3-S4 118°; C2-C3-S4-C5 71°; C3-S4-C5-C6 -138°; C5-C6-S7-H15 -149°", "delta_e_kj_per_mol": 4.20}
{"conformer": "4", "shape": "C1-C2-C3-S4 -113°; C2-C3-S4-C5 -68°; C3-S4-C5-C6 -123°; C5-C6-S7-H15 2°", "delta_e_kj_per_mol": 8.29}

C=CCS/C=C\S

{"conformer": "1", "shape": "C1-C2-C3-S4 118°; C2-C3-S4-C5 -64°; C3-S4-C5-C6 178°; C5-C6-S7-H15 -6°", "delta_e_kj_per_mol": 0.00}
{"conformer": "2", "shape": "C1-C2-C3-S4 115°; C2-C3-S4-C5 -63°; C3-S4-C5-C6 -150°; C5-C6-S7-H15 176°", "delta_e_kj_per_mol": 2.03}
{"conformer": "3", "shape": "C1-C2-C3-S4 -121°; C2-C3-S4-C5 -73°; C3-S4-C5-C6 138°; C5-C6-S7-H15 -6°", "delta_e_kj_per_mol": 2.36}
{"conformer": "4", "shape": "C1-C2-C3-S4 -2°; C2-C3-S4-C5 -71°; C3-S4-C5-C6 -179°; C5-C6-S7-H15 -1°", "delta_e_kj_per_mol": 4.15}
{"conformer": "5", "shape": "C1-C2-C3-S4 113°; C2-C3-S4-C5 168°; C3-S4-C5-C6 179°; C5-C6-S7-H15 2°", "delta_e_kj_per_mol": 6.01}

C=CCS/C=C\S(C)(=O)=O

{"conformer": "1", "shape": "C1-C2-C3-S4 118°; C2-C3-S4-C5 -64°; C3-S4-C5-C6 -169°; C5-C6-S7-C8 83°", "delta_e_kj_per_mol": 0.00}
{"conformer": "2", "shape": "C1-C2-C3-S4 119°; C2-C3-S4-C5 -63°; C3-S4-C5-C6 172°; C5-C6-S7-C8 -84°", "delta_e_kj_per_mol": 0.65}
{"conformer": "3", "shape": "C1-C2-C3-S4 4°; C2-C3-S4-C5 72°; C3-S4-C5-C6 172°; C5-C6-S7-C8 -85°", "delta_e_kj_per_mol": 5.36}
{"conformer": "4", "shape": "C1-C2-C3-S4 1°; C2-C3-S4-C5 71°; C3-S4-C5-C6 -171°; C5-C6-S7-C8 83°", "delta_e_kj_per_mol": 5.38}
{"conformer": "5", "shape": "C1-C2-C3-S4 -115°; C2-C3-S4-C5 -74°; C3-S4-C5-C6 166°; C5-C6-S7-C8 -80°", "delta_e_kj_per_mol": 6.05}

C=CCS/C=C/[S@@](C)=O

{"conformer": "1", "shape": "C1-C2-C3-S4 -114°; C2-C3-S4-C5 65°; C3-S4-C5-C6 171°; C5-C6-S7-C8 -115°", "delta_e_kj_per_mol": 0.00}
{"conformer": "2", "shape": "C1-C2-C3-S4 115°; C2-C3-S4-C5 -63°; C3-S4-C5-C6 179°; C5-C6-S7-C8 -118°", "delta_e_kj_per_mol": 0.16}
{"conformer": "3", "shape": "C1-C2-C3-S4 117°; C2-C3-S4-C5 73°; C3-S4-C5-C6 -169°; C5-C6-S7-C8 -119°", "delta_e_kj_per_mol": 5.38}
{"conformer": "4", "shape": "C1-C2-C3-S4 118°; C2-C3-S4-C5 73°; C3-S4-C5-C6 -175°; C5-C6-S7-C8 -118°", "delta_e_kj_per_mol": 5.47}
{"conformer": "5", "shape": "C1-C2-C3-S4 1°; C2-C3-S4-C5 72°; C3-S4-C5-C6 -176°; C5-C6-S7-C8 -117°", "delta_e_kj_per_mol": 5.75}